Calculated conformers (gas phase, atoms numbered as in the SMILES, hydrogens last, ±0.004 eV)

CS(=O)(=O)c1cccc(COC(F)(F)F)c1:

| conformer | shape | ΔE (eV) |
| --- | --- | --- |
| 1 | C1-S2-C5-C6 90°; C8-C9-C10-O11 -52°; C9-C10-O11-C12 172°; C10-O11-C12-F13 -62° | 0.000 |
| 2 | C1-S2-C5-C6 -92°; C8-C9-C10-O11 108°; C9-C10-O11-C12 180°; C10-O11-C12-F13 -60° | 0.001 |
| 3 | C1-S2-C5-C6 -86°; C8-C9-C10-O11 -42°; C9-C10-O11-C12 179°; C10-O11-C12-F13 -61° | 0.012 |
| 4 | C1-S2-C5-C6 91°; C8-C9-C10-O11 -64°; C9-C10-O11-C12 -95°; C10-O11-C12-F13 -65° | 0.015 |
| 5 | C1-S2-C5-C6 -93°; C8-C9-C10-O11 115°; C9-C10-O11-C12 -94°; C10-O11-C12-F13 -66° | 0.020 |

CS(=O)(=O)c1cccc(C[N+](=O)[O-])c1:

| conformer | shape | ΔE (eV) |
| --- | --- | --- |
| 1 | C1-S2-C5-C6 93°; C8-C9-C10-N11 -87°; C9-C10-N11-O12 -85° | 0.000 |
| 2 | C1-S2-C5-C6 -88°; C8-C9-C10-N11 -76°; C9-C10-N11-O12 79° | 0.036 |

CS(=O)(=O)c1cccc(C[SiH3])c1:

| conformer | shape | ΔE (eV) |
| --- | --- | --- |
| 1 | C1-S2-C5-C6 89°; C8-C9-C10-Si11 -89° | 0.000 |
| 2 | C1-S2-C5-C6 -90°; C8-C9-C10-Si11 -87° | 0.006 |
| 3 | C1-S2-C5-C6 -88°; C8-C9-C10-Si11 -96° | 0.008 |

C[S@](=O)Cc1cccc(-c2ccc(Cl)cc2)c1:

| conformer | shape | ΔE (eV) |
| --- | --- | --- |
| 1 | C1-S2-C4-C5 56°; S2-C4-C5-C6 -109°; C8-C9-C10-C11 141° | 0.000 |
| 2 | C1-S2-C4-C5 54°; S2-C4-C5-C6 69°; C8-C9-C10-C11 142° | 0.034 |
| 3 | C1-S2-C4-C5 54°; S2-C4-C5-C6 -109°; C8-C9-C10-C11 36° | 0.041 |
| 4 | C1-S2-C4-C5 177°; S2-C4-C5-C6 106°; C8-C9-C10-C11 -142° | 0.042 |

C[S@](=O)Cc1cccc(-c2cccs2)c1:

| conformer | shape | ΔE (eV) |
| --- | --- | --- |
| 1 | C1-S2-C4-C5 55°; S2-C4-C5-C6 -109°; C8-C9-C10-C11 150° | 0.000 |
| 2 | C1-S2-C4-C5 53°; S2-C4-C5-C6 68°; C8-C9-C10-C11 151° | 0.025 |
| 3 | C1-S2-C4-C5 53°; S2-C4-C5-C6 -109°; C8-C9-C10-C11 -156° | 0.029 |
| 4 | C1-S2-C4-C5 -66°; S2-C4-C5-C6 -69°; C8-C9-C10-C11 28° | 0.034 |
| 5 | C1-S2-C4-C5 -65°; S2-C4-C5-C6 108°; C8-C9-C10-C11 153° | 0.039 |

C[S@](=O)Cc1cccc(C(=O)O)c1:

| conformer | shape | ΔE (eV) |
| --- | --- | --- |
| 1 | C1-S2-C4-C5 55°; S2-C4-C5-C6 70°; C8-C9-C10-O11 0°; C9-C10-O12-H22 180° | 0.000 |
| 2 | C1-S2-C4-C5 -69°; S2-C4-C5-C6 -72°; C8-C9-C10-O11 178°; C9-C10-O12-H22 180° | 0.025 |
| 3 | C1-S2-C4-C5 180°; S2-C4-C5-C6 -73°; C8-C9-C10-O11 -179°; C9-C10-O12-H22 -180° | 0.030 |
| 4 | C1-S2-C4-C5 -68°; S2-C4-C5-C6 -71°; C8-C9-C10-O11 -2°; C9-C10-O12-H22 180° | 0.030 |
| 5 | C1-S2-C4-C5 -68°; S2-C4-C5-C6 108°; C8-C9-C10-O11 1°; C9-C10-O12-H22 -180° | 0.037 |